Calculated tautomeric equilibria (gas phase, 298.15 K, from a machine-learned potential, ±0.7 kcal/mol)

{"tautomer_a": "C=C(O)OCCc1cccc(C#N)c1", "tautomer_b": "CC(=O)OCCc1cccc(C#N)c1", "delta_h_a_to_b_kcal_per_mol": -26.1, "delta_g_a_to_b_kcal_per_mol": -26.9, "b_at_equilibrium": ">99"}
{"tautomer_a": "C=C(O)OCCc1cccc(C(C)=O)c1", "tautomer_b": "CC(=O)OCCc1cccc(C(C)=O)c1", "delta_h_a_to_b_kcal_per_mol": -26.4, "delta_g_a_to_b_kcal_per_mol": -25.9, "b_at_equilibrium": ">99"}
{"tautomer_a": "C=C(O)c1cccc(CCOC(C)=O)c1", "tautomer_b": "CC(=O)OCCc1cccc(C(C)=O)c1", "delta_h_a_to_b_kcal_per_mol": -12.7, "delta_g_a_to_b_kcal_per_mol": -12.7, "b_at_equilibrium": ">99"}
{"tautomer_a": "C=C(O)OCCc1cccc(C(=C)O)c1", "tautomer_b": "CC(=O)OCCc1cccc(C(C)=O)c1", "delta_h_a_to_b_kcal_per_mol": -38.7, "delta_g_a_to_b_kcal_per_mol": -39.0, "b_at_equilibrium": ">99"}
{"tautomer_a": "C=C(O)OCCc1cccc(C(C)C)c1", "tautomer_b": "CC(=O)OCCc1cccc(C(C)C)c1", "delta_h_a_to_b_kcal_per_mol": -26.0, "delta_g_a_to_b_kcal_per_mol": -26.3, "b_at_equilibrium": ">99"}